Calculated bonds broken and formed (isolated molecules, 298.15 K, bond dissociation enthalpies in kcal/mol, from a machine-learned potential, ±0.6 kcal/mol)

CN(C)CC(=O)c1ccccc1 + CCl → Cc1ccc(C(=O)CN(C)C)cc1 + Cl: ΔH -10.3 kcal/mol
  broken: C-H in CN(C)CC(=O)c1ccccc1 112.6, C-Cl in CCl 83.6
  formed: C-C in Cc1ccc(C(=O)CN(C)C)cc1 103.5, H-Cl in Cl 103.0

CN(C)c1cccc(C(=O)CC(=O)O)c1 + CCl → CN(C)C + O=C(O)CC(=O)c1cccc(Cl)c1: ΔH 4.9 kcal/mol
  broken: N-C in CN(C)c1cccc(C(=O)CC(=O)O)c1 96.3, C-Cl in CCl 83.6
  formed: N-C in CN(C)C 78.8, C-Cl in O=C(O)CC(=O)c1cccc(Cl)c1 96.2

CN(C)c1cccc(C(=O)CC(F)(F)F)c1 + CCl → C + CN(CCl)c1cccc(C(=O)CC(F)(F)F)c1: ΔH -8.6 kcal/mol
  broken: H-C in CN(C)c1cccc(C(=O)CC(F)(F)F)c1 90.3, C-Cl in CCl 83.6
  formed: H-C in C 104.7, C-Cl in CN(CCl)c1cccc(C(=O)CC(F)(F)F)c1 77.8

CN(C)c1cccc(C(=O)CC2CC2)c1 + C → CCC(=O)c1cccc(N(C)C)c1 + C1CC1: ΔH 4.0 kcal/mol
  broken: C-C in CN(C)c1cccc(C(=O)CC2CC2)c1 92.6, C-H in C 104.7
  formed: C-C in CCC(=O)c1cccc(N(C)C)c1 84.6, C-H in C1CC1 108.7